Calculated isomers (gas phase, 298.15 K)

**C13H13F3N4O4 (±1 kcal/mol)**

isomer: ΔH relative to the lowest isomer listed (kcal/mol)
C#C[C@]1(Oc2nncc(C(F)(F)F)n2)CON(C(C)=O)[C@@H]1CCO: 86.5
C=C(C(C)=O)c1cocc1OC[C@H](Cn1cnnn1)OC(F)(F)F: 46.5
C[C@](CO)(COC(F)(F)F)c1cnccc1NC(=O)c1ncon1: 0.0

**C10H17BO8S2 (±0.3 kcal/mol)**

C#COB(O)[C@H]1[C@H](OC)[C@@H](S(C)(=O)=O)[C@H](O)[C@@H]1S(C)(=O)=O: 3.3
C#COB(O)[C@H]1[C@@H](OC)[C@H](S(C)(=O)=O)[C@@H](O)[C@@H]1S(C)(=O)=O: 0.6
C#COB(O)[C@H]1[C@H](OC)[C@@H](S(C)(=O)=O)[C@@H](O)[C@@H]1S(C)(=O)=O: 0.3
C#COB(O)[C@H]1[C@H](OC)[C@H](S(C)(=O)=O)[C@@H](O)[C@@H]1S(C)(=O)=O: 0.0

**C10H13F2N3O3 (±0.3 kcal/mol)**

O=C(N[C@H]1C[C@H](C(F)F)CCO1)Oc1cc[nH]n1: 2.0
O=C(N[C@H]1C[C@@H](C(F)F)CCO1)Oc1cc[nH]n1: 0.0

**C12H14O3S (±0.3 kcal/mol)**

CC(=O)C/C=C/c1cccc(S(C)(=O)=O)c1: 0.2
CC(=O)C/C=C\c1cccc(S(C)(=O)=O)c1: 0.0

**C7H11NO4 (±0.2 kcal/mol)**

O=[N+]([O-])O[C@H]1C[C@@H](C2CC2)CO1: 0.4
O=[N+]([O-])O[C@H]1C[C@H](C2CC2)CO1: 0.0

**C17H29N5 (±0.9 kcal/mol)**

CN(C)[C@]1(/N=C/c2ccnnc2)C[C@@H](N)C[C@@H](C(C)(C)C)C1: 6.0
CN(c1nccnn1)[C@H]1CC[C@H]2CCCCC[C@H]2CC[C@@H]1N: 0.0